## Conformers, computed (isolated molecules, atoms numbered as in the SMILES, hydrogens last, ±0.004 eV)

### O=CCC(=O)NC[N+](=O)[O-]

conformer: shape | ΔE (eV)
1: O1-C2-C3-C4 12°; C2-C3-C4-O5 164°; C3-C4-N6-C7 172°; C4-N6-C7-N8 -76°; N6-C7-N8-O9 -5°; hydrogen bond N6-H···O1 1.92 Å | 0.000
2: O1-C2-C3-C4 -138°; C2-C3-C4-O5 -51°; C3-C4-N6-C7 170°; C4-N6-C7-N8 -78°; N6-C7-N8-O9 -7° | 0.092
3: O1-C2-C3-C4 -143°; C2-C3-C4-O5 -56°; C3-C4-N6-C7 -169°; C4-N6-C7-N8 77°; N6-C7-N8-O9 6° | 0.098

### O=CCC(=O)NC[SiH3]

1: O1-C2-C3-C4 3°; C2-C3-C4-O5 176°; C3-C4-N6-C7 179°; C4-N6-C7-Si8 -93°; hydrogen bond N6-H···O1 1.94 Å | 0.000
2: O1-C2-C3-C4 -132°; C2-C3-C4-O5 -60°; C3-C4-N6-C7 -176°; C4-N6-C7-Si8 93° | 0.063
3: O1-C2-C3-C4 -133°; C2-C3-C4-O5 -58°; C3-C4-N6-C7 -179°; C4-N6-C7-Si8 123° | 0.064
4: O1-C2-C3-C4 135°; C2-C3-C4-O5 58°; C3-C4-N6-C7 179°; C4-N6-C7-Si8 127° | 0.065
5: O1-C2-C3-C4 134°; C2-C3-C4-O5 58°; C3-C4-N6-C7 -179°; C4-N6-C7-Si8 101° | 0.065

### O=CCC(=O)NCc1ccccc1

1: O1-C2-C3-C4 6°; C2-C3-C4-O5 172°; C3-C4-N6-C7 177°; C4-N6-C7-C8 -90°; N6-C7-C8-C9 -101°; hydrogen bond N6-H···O1 1.95 Å | 0.000
2: O1-C2-C3-C4 -6°; C2-C3-C4-O5 -170°; C3-C4-N6-C7 -177°; C4-N6-C7-C8 86°; N6-C7-C8-C9 -84°; hydrogen bond N6-H···O1 1.95 Å | 0.002
3: O1-C2-C3-C4 4°; C2-C3-C4-O5 177°; C3-C4-N6-C7 -177°; C4-N6-C7-C8 89°; N6-C7-C8-C9 99°; hydrogen bond N6-H···O1 1.95 Å | 0.002
4: O1-C2-C3-C4 1°; C2-C3-C4-O5 -179°; C3-C4-N6-C7 -180°; C4-N6-C7-C8 -151°; N6-C7-C8-C9 -122°; hydrogen bond N6-H···O1 1.96 Å | 0.035
5: O1-C2-C3-C4 -128°; C2-C3-C4-O5 -67°; C3-C4-N6-C7 -172°; C4-N6-C7-C8 87°; N6-C7-C8-C9 -81° | 0.056

### O=CCNC(=O)CC(F)(F)F

1: O1-C2-C3-N4 0°; C2-C3-N4-C5 -179°; C3-N4-C5-O6 -2°; N4-C5-C7-C8 -53°; C5-C7-C8-F9 -53° | 0.000
2: O1-C2-C3-N4 -5°; C2-C3-N4-C5 -80°; C3-N4-C5-O6 -11°; N4-C5-C7-C8 42°; C5-C7-C8-F9 -68° | 0.054
3: O1-C2-C3-N4 0°; C2-C3-N4-C5 180°; C3-N4-C5-O6 0°; N4-C5-C7-C8 180°; C5-C7-C8-F9 61° | 0.072
4: O1-C2-C3-N4 172°; C2-C3-N4-C5 74°; C3-N4-C5-O6 -3°; N4-C5-C7-C8 -45°; C5-C7-C8-F9 -53° | 0.101